One bond to hydrogen stretched or pressed, calculated positions (bohr) and forces (hartree/bohr, ±0.00018). Atoms in the order of the SMILES, hydrogens last

molecule	bond	relaxed length (bohr)	length (bohr)	force on H, away from its neighbour (hartree/bohr)	energy above the relaxed shape (hartree)
C[C@@H](CC(F)(F)F)OC(=O)CS	C1–H15	2.056	2.260	-0.0519	0.0059

**C[C@@H](CC(F)(F)F)OC(=O)CS**

atom	x (bohr)	y (bohr)	z (bohr)	Fx (hartree/bohr)	Fy (hartree/bohr)	Fz (hartree/bohr)
C1	-1.400	3.106	-2.556	0.0279	0.0370	0.0007
C2	-0.801	1.402	-0.348	0.0022	0.0019	0.0000
C3	-2.261	-1.077	-0.293	-0.0008	-0.0003	0.0001
C4	-5.055	-0.788	0.155	0.0005	0.0000	0.0008
F5	-5.543	0.652	2.179	0.0000	-0.0001	-0.0005
F6	-6.133	-3.038	0.555	-0.0001	-0.0001	0.0000
F7	-6.259	0.264	-1.809	-0.0001	0.0001	-0.0003
O8	1.841	0.750	-0.607	0.0001	-0.0003	0.0001
C9	3.034	0.048	1.518	-0.0003	0.0000	0.0000
O10	2.085	0.039	3.587	-0.0001	-0.0001	0.0002
C11	5.687	-0.808	0.980	0.0002	0.0003	0.0002
S12	5.736	-4.218	0.628	0.0000	-0.0002	0.0001
H13	-1.161	2.101	-4.334	0.0014	0.0011	-0.0004
H14	-3.337	3.780	-2.441	0.0012	0.0014	0.0002
H15	-0.011	4.889	-2.540	-0.0319	-0.0409	-0.0004
H16	-1.039	2.385	1.442	-0.0002	0.0000	0.0001
H17	-1.542	-2.245	1.241	0.0001	0.0003	-0.0003
H18	-2.010	-2.090	-2.067	0.0000	-0.0002	-0.0002
H19	6.919	-0.232	2.515	-0.0001	-0.0001	-0.0001
H20	6.359	-0.042	-0.801	0.0001	0.0001	-0.0001
H21	5.025	-4.718	3.003	0.0000	0.0000	-0.0001